Geometry (calculated, isolated molecules, Å, at the energy minimum)

24
C8H15F
H -2.9686 0.8743 -3.1405
H -2.2712 -0.0538 -1.0208
C 2.3055 -0.0939 1.1360
H -0.2230 -1.2485 1.0286
C 0.7735 0.2174 3.0907
H 0.8183 -0.8508 3.3125
C -0.1826 -0.1744 0.8160
C 0.9590 0.4548 1.5967
F -1.3849 0.3583 1.3006
C -1.3623 -0.5229 -1.3954
H 2.3224 -1.1831 1.2140
C -2.1249 0.3783 -3.6027
H -2.0054 0.4896 -4.6706
H -1.4288 -1.5895 -1.1605
C -1.2703 -0.3413 -2.8775
H 0.7620 -0.3924 -1.0797
H 0.9251 1.5307 1.4015
C -0.1461 0.0603 -0.6777
H -0.0841 1.1346 -0.8677
H 1.5653 0.7083 3.6554
H 3.1025 0.2931 1.7695
H -0.1843 0.5967 3.4376
H 2.5358 0.1769 0.1077
H -0.4329 -0.8226 -3.3737
SMILES: C=CCC[C@H](F)C(C)C